# Bonds broken and formed, calculated (isolated molecules, 298.15 K, bond dissociation enthalpies in kcal/mol, ±0.5 kcal/mol)

CCc1ccnc(C#N)c1 + CCl → C + N#Cc1cc(CCCl)ccn1: ΔH -3.6 kcal/mol
  broken: H-C in CCc1ccnc(C#N)c1 102.1, C-Cl in CCl 83.6
  formed: H-C in C 104.7, C-Cl in N#Cc1cc(CCCl)ccn1 84.6

CC(C)(C)c1c[nH]c(CO)n1 + [H][H] → CO + CC(C)(C)c1c[nH]cn1: ΔH -2.5 kcal/mol
  broken: C-C in CC(C)(C)c1c[nH]c(CO)n1 105.7, H-H in [H][H] 104.1
  formed: C-H in CO 96.0, C-H in CC(C)(C)c1c[nH]cn1 116.3

NC(=O)c1cccc(CC[N+](=O)[O-])c1 + C → CNC(=O)c1cccc(CC[N+](=O)[O-])c1 + [H][H]: ΔH 18.2 kcal/mol
  broken: N-H in NC(=O)c1cccc(CC[N+](=O)[O-])c1 111.3, C-H in C 104.7
  formed: N-C in CNC(=O)c1cccc(CC[N+](=O)[O-])c1 93.7, H-H in [H][H] 104.1